Computed vibrations of CCOc1nnc(Cl)o1, C4H5ClN2O2 (isolated molecules, harmonic)

Vibrational wavenumbers, cm⁻¹: 58, 86, 131, 201, 256, 282, 343, 366, 484, 568, 663, 744, 768, 819, 918, 974, 998, 1072, 1094, 1148, 1189, 1216, 1311, 1391, 1422, 1452, 1495, 1509, 1528, 1562, 1670, 3058, 3072, 3119, 3140, 3150
Zero-point energy: 61.8 kcal/mol
Entropy at 298.15 K (vibrations below 60 cm^-1 counted as 60): 385.2 J/(mol K)
Rotational constants (GHz): 6.042, 0.621, 0.567